# Computed conformers (isolated molecules, atoms numbered as in the SMILES, hydrogens last, ±0.1 kcal/mol)

## OCC[C@H]1CC[C@@H](S)CC1

| conformer | shape | energy above the lowest (kcal/mol) |
| --- | --- | --- |
| 1 | H11-O1-C2-C3 -178°; O1-C2-C3-C4 -57°; C2-C3-C4-C5 177°; C6-C7-S8-H22 -62°; C3 on C4 equatorial; S8 on C7 axial | 0.00 |
| 2 | H11-O1-C2-C3 62°; O1-C2-C3-C4 56°; C2-C3-C4-C5 62°; C6-C7-S8-H22 -175°; C3 on C4 equatorial; S8 on C7 axial | 0.22 |
| 3 | H11-O1-C2-C3 177°; O1-C2-C3-C4 57°; C2-C3-C4-C5 60°; C6-C7-S8-H22 63°; C3 on C4 axial; S8 on C7 equatorial | 0.53 |
| 4 | H11-O1-C2-C3 -178°; O1-C2-C3-C4 -80°; C2-C3-C4-C5 61°; C6-C7-S8-H22 61°; C3 on C4 axial; S8 on C7 equatorial | 1.21 |
| 5 | H11-O1-C2-C3 -177°; O1-C2-C3-C4 -78°; C2-C3-C4-C5 63°; C6-C7-S8-H22 61°; C3 on C4 equatorial; S8 on C7 axial | 1.25 |

## S[C@H]1CC[C@H](C2CC2)CC1

| conformer | shape | energy above the lowest (kcal/mol) |
| --- | --- | --- |
| 1 | H11-S1-C2-C3 -63°; C4-C5-C6-C7 83°; S1 on C2 equatorial; C6 on C5 equatorial | 0.00 |
| 2 | H11-S1-C2-C3 58°; C4-C5-C6-C7 83°; S1 on C2 equatorial; C6 on C5 equatorial | 0.18 |
| 3 | H11-S1-C2-C3 -62°; C4-C5-C6-C7 -152°; S1 on C2 equatorial; C6 on C5 equatorial | 1.70 |
| 4 | H11-S1-C2-C3 -178°; C4-C5-C6-C7 -46°; S1 on C2 equatorial; C6 on C5 equatorial | 1.89 |
| 5 | H11-S1-C2-C3 173°; C4-C5-C6-C7 81° | 6.37 |

## S[C@H]1CC[C@@H](Oc2ccccc2)CC1

| conformer | shape | energy above the lowest (kcal/mol) |
| --- | --- | --- |
| 1 | H15-S1-C2-C3 -62°; C4-C5-O6-C7 -165°; C5-O6-C7-C8 -174°; S1 on C2 equatorial; O6 on C5 axial | 0.00 |
| 2 | H15-S1-C2-C3 -178°; C4-C5-O6-C7 -165°; C5-O6-C7-C8 8°; S1 on C2 equatorial; O6 on C5 axial | 0.38 |
| 3 | H15-S1-C2-C3 -179°; C4-C5-O6-C7 -74°; C5-O6-C7-C8 -7°; S1 on C2 equatorial; O6 on C5 axial | 0.41 |

## S[C@H]1CC[C@H](c2cccs2)CC1

| conformer | shape | energy above the lowest (kcal/mol) |
| --- | --- | --- |
| 1 | H13-S1-C2-C3 -64°; C4-C5-C6-C7 118°; S1 on C2 equatorial; C6 on C5 equatorial | 0.00 |
| 2 | H13-S1-C2-C3 179°; C4-C5-C6-C7 -62°; S1 on C2 equatorial; C6 on C5 equatorial | 0.71 |
| 3 | H13-S1-C2-C3 173°; C4-C5-C6-C7 115° | 6.26 |
| 4 | H13-S1-C2-C3 -168°; C4-C5-C6-C7 117° | 6.60 |
| 5 | H13-S1-C2-C3 -66°; C4-C5-C6-C7 118° | 6.79 |

## [SiH3][C@H]1CC[C@H]([C@@H]2CO2)CC1

| conformer | shape | energy above the lowest (kcal/mol) |
| --- | --- | --- |
| 1 | C4-C5-C6-C7 143°; Si1 on C2 equatorial; C6 on C5 equatorial | 0.00 |
| 2 | C4-C5-C6-C7 19°; Si1 on C2 equatorial; C6 on C5 equatorial | 0.76 |
| 3 | C4-C5-C6-C7 -99°; Si1 on C2 equatorial; C6 on C5 equatorial | 0.89 |
| 4 | C4-C5-C6-C7 145° | 6.16 |
| 5 | C4-C5-C6-C7 22° | 6.31 |

## [SiH3][C@H]1CC[C@H](Cl)CC1

| conformer | shape | energy above the lowest (kcal/mol) |
| --- | --- | --- |
| 1 | Si1 on C2 equatorial; Cl6 on C5 equatorial | 0.00 |
| 2 | Si1 on C2 axial; Cl6 on C5 axial | 1.63 |
| 3 | differs in other angles | 6.39 |